**Enthalpies of homolysis (calculated, gas phase, 298.15 K, ±0.5 kcal/mol)**

CC(=O)Oc1cc(B(O)O)[nH]n1

| bond | radicals formed | enthalpy of homolysis (kcal/mol) |
| --- | --- | --- |
| C-O | C[C]=O (acetyl radical) + [O]c1cc(B(O)O)[nH]n1 | 75.1 |
| C-C | [CH3] (methyl radical) + O=[C]Oc1cc(B(O)O)[nH]n1 | 94.3 |
| C-H | [CH2]C(=O)Oc1cc(B(O)O)[nH]n1 + [H] (hydrogen atom) | 98.2 |
| N-H | CC(=O)OC1=N[N]C(B(O)O)=C1 + [H] (hydrogen atom) | 103.3 |
| C-O | CC([O])=O + OB(O)c1c[c]n[nH]1 | 104.6 |
| O-H | CC(=O)Oc1cc(B([O])O)[nH]n1 + [H] (hydrogen atom) | 118.3 |
| C-H | CC(=O)Oc1[c]c(B(O)O)[nH]n1 + [H] (hydrogen atom) | 120.1 |
| C-B | CC(=O)Oc1c[c][nH]n1 + O[B]O | 128.7 |
| B-O | CC(=O)Oc1cc([B]O)[nH]n1 + [OH] (hydroxyl radical) | 149.9 |

O=Cc1cncc(C2CC2)c1

| bond | radicals formed | enthalpy of homolysis (kcal/mol) |
| --- | --- | --- |
| C-H | O=[C]c1cncc(C2CC2)c1 + [H] (hydrogen atom) | 91.2 |
| C-H | O=Cc1cncc([C]2CC2)c1 + [H] (hydrogen atom) | 98.5 |
| C-C | [CH]=O (formyl radical) + [c]1cncc(C2CC2)c1 | 98.9 |
| C-H | O=Cc1cn[c]c(C2CC2)c1 + [H] (hydrogen atom) | 106.5 |
| C-H | O=Cc1[c]ncc(C2CC2)c1 + [H] (hydrogen atom) | 107.7 |
| C-H | O=Cc1cncc(C2[CH]C2)c1 + [H] (hydrogen atom) | 108.5 |
| C-H | O=Cc1[c]c(C2CC2)cnc1 + [H] (hydrogen atom) | 113.8 |
| C-C | O=Cc1c[c]cnc1 + [CH]1CC1 | 114.1 |

C#Cc1cocc1OC

| bond | radicals formed | enthalpy of homolysis (kcal/mol) |
| --- | --- | --- |
| C-O | C#Cc1cocc1[O] + [CH3] (methyl radical) | 60.5 |
| C-H | C#Cc1cocc1O[CH2] + [H] (hydrogen atom) | 98.5 |
| C-O | C#Cc1[c]coc1 + C[O] (methoxy radical) | 105.7 |
| C-H | C#Cc1[c]occ1OC + [H] (hydrogen atom) | 120.2 |
| C-H | C#Cc1co[c]c1OC + [H] (hydrogen atom) | 120.9 |
| C-H | [C]#Cc1cocc1OC + [H] (hydrogen atom) | 129.2 |
| C-C | [C]#C + COc1[c]coc1 | 147.3 |

CC1CN(C(=O)NC(N)=O)C(F)C(C(=O)O)CN1C=O

| bond | radicals formed | enthalpy of homolysis (kcal/mol) |
| --- | --- | --- |
| C-C | [CH3] (methyl radical) + NC(=O)NC(=O)N1C[CH]N(C=O)CC(C(=O)O)C1F | 86.2 |
| C-C | CC1CN(C(=O)NC(N)=O)C(F)[CH]CN1C=O + O=[C]O | 90.4 |
| C-N | CC1C[N]C(F)C(C(=O)O)CN1C=O + NC(=O)N[C]=O | 92.9 |
| C-N | CC1CN(C(=O)NC(N)=O)C(F)C(C(=O)O)C[N]1 + [CH]=O (formyl radical) | 94.5 |
| C-H | C[C]1CN(C(=O)NC(N)=O)C(F)C(C(=O)O)CN1C=O + [H] (hydrogen atom) | 95.3 |
| C-H | CC1CN(C(=O)NC(N)=O)C(F)C(C(=O)O)CN1[C]=O + [H] (hydrogen atom) | 96.2 |
| C-H | CC1CN(C(=O)NC(N)=O)C(F)C(C(=O)O)[CH]N1C=O + [H] (hydrogen atom) | 97.5 |
| C-H | CC1[CH]N(C(=O)NC(N)=O)C(F)C(C(=O)O)CN1C=O + [H] (hydrogen atom) | 97.8 |
| C-H | CC1CN(C(=O)NC(N)=O)C(F)[C](C(=O)O)CN1C=O + [H] (hydrogen atom) | 97.9 |
| C-N | CC1CN([C]=O)C(F)C(C(=O)O)CN1C=O + [NH]C(N)=O | 100.4 |
| C-H | CC1CN(C(=O)NC(N)=O)[C](F)C(C(=O)O)CN1C=O + [H] (hydrogen atom) | 101.2 |
| C-N | CC1CN(C([NH])=O)C(F)C(C(=O)O)CN1C=O + N[C]=O | 101.8 |
| C-H | [CH2]C1CN(C(=O)NC(N)=O)C(F)C(C(=O)O)CN1C=O + [H] (hydrogen atom) | 106.2 |
| C-N | CC1CN(C(=O)N[C]=O)C(F)C(C(=O)O)CN1C=O + [NH2] (amino radical) | 106.3 |
| C-O | CC1CN(C(=O)NC(N)=O)C(F)C([C]=O)CN1C=O + [OH] (hydroxyl radical) | 110.9 |
| O-H | CC1CN(C(=O)NC(N)=O)C(F)C(C([O])=O)CN1C=O + [H] (hydrogen atom) | 112.1 |
| N-H | CC1CN(C(=O)[N]C(N)=O)C(F)C(C(=O)O)CN1C=O + [H] (hydrogen atom) | 112.5 |
| C-F | CC1CN(C(=O)NC(N)=O)[CH]C(C(=O)O)CN1C=O + [F] (fluorine atom) | 114.4 |
| N-H | CC1CN(C(=O)NC([NH])=O)C(F)C(C(=O)O)CN1C=O + [H] (hydrogen atom) | 115.9 |

C=Cc1c[nH]c(C(C)(C)C)n1

| bond | radicals formed | enthalpy of homolysis (kcal/mol) |
| --- | --- | --- |
| C-C | C=Cc1c[nH]c([C](C)C)n1 + [CH3] (methyl radical) | 76.4 |
| N-H | C=CC1=C[N]C(C(C)(C)C)=N1 + [H] (hydrogen atom) | 88.2 |
| C-H | [CH2]C(C)(C)c1nc(C=C)c[nH]1 + [H] (hydrogen atom) | 101.6 |
| C-C | C=Cc1c[nH][c]n1 + C[C](C)C (tert-butyl radical) | 106.1 |
| C-H | C=[C]c1c[nH]c(C(C)(C)C)n1 + [H] (hydrogen atom) | 106.6 |
| C-H | [CH]=Cc1c[nH]c(C(C)(C)C)n1 + [H] (hydrogen atom) | 112.3 |
| C-H | C=Cc1[c][nH]c(C(C)(C)C)n1 + [H] (hydrogen atom) | 119.9 |
| C-C | [CH]=C (vinyl radical) + CC(C)(C)c1n[c]c[nH]1 | 122.9 |

C#CCCC(C)c1ccccc1

| bond | radicals formed | enthalpy of homolysis (kcal/mol) |
| --- | --- | --- |
| C-C | C#CCC[CH]c1ccccc1 + [CH3] (methyl radical) | 78.2 |
| C-C | C#CC[CH2] + C[CH]c1ccccc1 | 78.3 |
| C-C | C#C[CH2] + [CH2]C(C)c1ccccc1 | 79.8 |
| C-H | C#CCC[C](C)c1ccccc1 + [H] (hydrogen atom) | 88.0 |
| C-H | C#C[CH]CC(C)c1ccccc1 + [H] (hydrogen atom) | 89.9 |
| C-H | C#CC[CH]C(C)c1ccccc1 + [H] (hydrogen atom) | 100.6 |
| C-H | C#CCCC([CH2])c1ccccc1 + [H] (hydrogen atom) | 101.5 |
| C-C | C#CCC[CH]C + [c]1ccccc1 (phenyl radical) | 102.1 |
| C-H | C#CCCC(C)c1[c]cccc1 + [H] (hydrogen atom) | 111.8 |
| C-H | C#CCCC(C)c1c[c]ccc1 + [H] (hydrogen atom) | 112.4 |
| C-H | C#CCCC(C)c1cc[c]cc1 + [H] (hydrogen atom) | 112.9 |
| C-C | [C]#C + [CH2]CC(C)c1ccccc1 | 126.0 |
| C-H | [C]#CCCC(C)c1ccccc1 + [H] (hydrogen atom) | 133.0 |

CCCc1cccc(C(C)=O)c1

| bond | radicals formed | enthalpy of homolysis (kcal/mol) |
| --- | --- | --- |
| C-C | [CH2]C (ethyl radical) + [CH2]c1cccc(C(C)=O)c1 | 77.2 |
| C-C | CCCc1cccc([C]=O)c1 + [CH3] (methyl radical) | 84.8 |
| C-H | CC[CH]c1cccc(C(C)=O)c1 + [H] (hydrogen atom) | 88.2 |
| C-C | [CH3] (methyl radical) + [CH2]Cc1cccc(C(C)=O)c1 | 90.0 |
| C-H | [CH2]C(=O)c1cccc(CCC)c1 + [H] (hydrogen atom) | 96.7 |
| C-C | CCCc1c[c]ccc1 + C[C]=O (acetyl radical) | 97.9 |
| C-H | C[CH]Cc1cccc(C(C)=O)c1 + [H] (hydrogen atom) | 99.1 |
| C-H | [CH2]CCc1cccc(C(C)=O)c1 + [H] (hydrogen atom) | 101.5 |
| C-C | [CH2]CC + CC(=O)c1c[c]ccc1 | 103.1 |
| C-H | CCCc1[c]c(C(C)=O)ccc1 + [H] (hydrogen atom) | 111.7 |
| C-H | CCCc1cc[c]c(C(C)=O)c1 + [H] (hydrogen atom) | 112.1 |
| C-H | CCCc1[c]ccc(C(C)=O)c1 + [H] (hydrogen atom) | 112.6 |
| C-H | CCCc1c[c]cc(C(C)=O)c1 + [H] (hydrogen atom) | 112.7 |

C=CC1CCC(=O)C(C2CC2)C1

| bond | radicals formed | enthalpy of homolysis (kcal/mol) |
| --- | --- | --- |
| C-H | C=C[C]1CCC(=O)C(C2CC2)C1 + [H] (hydrogen atom) | 83.8 |
| C-H | C=CC1CCC(=O)[C](C2CC2)C1 + [H] (hydrogen atom) | 85.4 |
| C-C | C=CC1C[CH]C(=O)CC1 + [CH]1CC1 | 89.8 |
| C-H | C=CC1C[CH]C(=O)C(C2CC2)C1 + [H] (hydrogen atom) | 92.2 |
| C-H | C=CC1[CH]CC(=O)C(C2CC2)C1 + [H] (hydrogen atom) | 99.1 |
| C-H | C=CC1[CH]C(C2CC2)C(=O)CC1 + [H] (hydrogen atom) | 99.4 |
| C-C | [CH]=C (vinyl radical) + O=C1CC[CH]CC1C1CC1 | 99.9 |
| C-H | C=CC1CCC(=O)C([C]2CC2)C1 + [H] (hydrogen atom) | 106.3 |
| C-H | C=[C]C1CCC(=O)C(C2CC2)C1 + [H] (hydrogen atom) | 108.1 |
| C-H | C=CC1CCC(=O)C(C2[CH]C2)C1 + [H] (hydrogen atom) | 108.7 |
| C-H | [CH]=CC1CCC(=O)C(C2CC2)C1 + [H] (hydrogen atom) | 111.1 |